**Reaction thermochemistry, calculated (isolated molecules, 298.15 K, machine-learned potential, ±0.6 kcal/mol)**

reaction: type; ΔH (kcal/mol)
- CS(=O)C(=S)C[N+](=O)[O-] + methane (C) = CC(=S)S(C)=O + nitromethane (C[N+](=O)[O-]): exchange of groups with methane; -1.5